Reaction enthalpies from bond strengths, calculated (gas phase, 298.15 K, bond dissociation enthalpies in kJ/mol, from a machine-learned potential, ±1.7 kJ/mol)

FCC=S + water (O) -> OC(F)C=S + hydrogen ([H][H]): ΔH 43 kJ/mol
  broken: C-H in FCC=S 319, O-H in water (O) 496
  formed: C-O in OC(F)C=S 337, H-H in hydrogen ([H][H]) 435